Geometry (computed, isolated molecules, Å, at the energy minimum)

34
C17H12N4O
C 0.8415 0.5556 -1.5153
H -1.0597 1.1832 -5.6767
H -0.3219 -0.0747 0.0582
C -1.2517 0.8967 -4.6527
H 2.0969 -0.8951 5.2630
C -1.6625 0.1695 -2.0126
H 4.0200 -0.1355 3.8351
C -0.3649 0.5309 -2.4067
C 3.7856 0.3387 1.7608
N -0.2332 -0.5919 2.1740
C 1.5768 0.1279 0.7941
C -2.7128 0.1832 -2.9442
C -2.5377 0.5424 -4.2762
C 1.9795 -0.3890 3.1678
H -1.7487 -1.2096 3.3910
C 1.4435 -0.8119 4.4044
N -3.8213 -0.2208 -2.2288
N -2.1323 -0.2330 -0.7720
C 3.3453 -0.0632 2.9928
H 4.8269 0.5905 1.6169
H -4.7571 -0.3207 -2.5747
C 1.0887 -0.2954 2.0727
N 0.6233 0.1886 -0.2209
C 2.9136 0.4383 0.6541
H -3.3549 0.5447 -4.9832
O 1.9292 0.8885 -1.9605
C 0.1096 -1.1085 4.4965
H 0.8041 1.1707 -4.0504
H -4.0884 -0.7816 -0.1848
H 3.2844 0.7565 -0.3041
C -0.1908 0.8911 -3.7362
H -0.3337 -1.4342 5.4261
C -0.6908 -0.9811 3.3423
C -3.4065 -0.4507 -0.9498

Structure: O=C(Nc1cccc2cccnc12)c1cccc2[nH]cnc12